# Vibrations (computed, isolated molecules, harmonic)

## NCC(=O)OC(=O)COC(F)(F)F, C5H6F3NO4

Harmonic vibrations (cm^-1): 25, 33, 58, 66, 85, 124, 151, 191, 222, 248, 275, 347, 420, 442, 478, 532, 544, 619, 630, 654, 700, 726, 836, 888, 911, 919, 939, 1045, 1111, 1144, 1165, 1195, 1209, 1220, 1269, 1296, 1321, 1395, 1397, 1417, 1464, 1492, 1681, 1829, 1862, 3062, 3084, 3107, 3149, 3519, 3600
Zero-point energy: 335.5 kJ/mol
Entropy at 298.15 K (vibrations below 60 cm^-1 counted as 60): 484.0 J/(mol K)
Rotational constants (GHz): 0.982, 0.604, 0.430

## NCC(=O)OC(=O)COc1ccccc1, C10H11NO4

Harmonic vibrations (cm^-1): 29, 42, 52, 75, 80, 93, 153, 201, 226, 251, 289, 312, 352, 415, 420, 492, 518, 540, 545, 584, 623, 674, 705, 720, 766, 799, 813, 836, 891, 906, 917, 942, 982, 1001, 1015, 1043, 1052, 1097, 1111, 1140, 1161, 1172, 1191, 1200, 1208, 1270, 1295, 1336, 1362, 1387, 1395, 1397, 1463, 1482, 1494, 1534, 1640, 1651, 1680, 1828, 1855, 3057, 3075, 3103, 3146, 3188, 3194, 3204, 3210, 3217, 3515, 3594
Zero-point energy: 533.6 kJ/mol
Entropy at 298.15 K (vibrations below 60 cm^-1 counted as 60): 500.8 J/(mol K)
Rotational constants (GHz): 0.841, 0.479, 0.363

## NCC(=O)OC(=O)CS, C4H7NO3S

Harmonic vibrations (cm^-1): 36, 53, 80, 95, 171, 199, 232, 244, 300, 354, 432, 512, 545, 644, 722, 760, 808, 838, 892, 919, 954, 1025, 1133, 1158, 1190, 1197, 1256, 1284, 1391, 1397, 1443, 1464, 1680, 1815, 1842, 2718, 3061, 3108, 3109, 3173, 3519, 3599
Zero-point energy: 307.1 kJ/mol
Entropy at 298.15 K (vibrations below 60 cm^-1 counted as 60): 426.9 J/(mol K)
Rotational constants (GHz): 1.966, 0.945, 0.735

## NCC(=O)OC(=O)Cc1ccccc1, C10H11NO3

Harmonic vibrations (cm^-1): 18, 39, 57, 65, 90, 107, 161, 219, 248, 272, 334, 352, 411, 425, 472, 510, 547, 590, 628, 679, 711, 717, 760, 816, 852, 864, 887, 917, 928, 940, 975, 992, 1010, 1020, 1051, 1102, 1128, 1155, 1174, 1187, 1196, 1203, 1227, 1236, 1319, 1341, 1369, 1393, 1397, 1462, 1464, 1490, 1535, 1633, 1654, 1677, 1816, 1850, 3055, 3081, 3102, 3134, 3170, 3181, 3190, 3199, 3210, 3513, 3593
Zero-point energy: 520.9 kJ/mol
Entropy at 298.15 K (vibrations below 60 cm^-1 counted as 60): 485.1 J/(mol K)
Rotational constants (GHz): 0.845, 0.663, 0.458

## NCCC(=O)OC(=O)CO, C5H9NO4

Harmonic vibrations (cm^-1): 42, 93, 106, 126, 169, 206, 234, 294, 320, 349, 447, 513, 514, 615, 642, 711, 748, 793, 872, 889, 941, 971, 1027, 1067, 1099, 1118, 1135, 1190, 1242, 1266, 1290, 1322, 1374, 1388, 1433, 1466, 1483, 1484, 1525, 1656, 1824, 1861, 3026, 3029, 3067, 3097, 3109, 3139, 3496, 3519, 3582
Zero-point energy: 400.2 kJ/mol
Entropy at 298.15 K (vibrations below 60 cm^-1 counted as 60): 417.9 J/(mol K)
Rotational constants (GHz): 2.012, 1.045, 0.905

## NCCC(=O)OC(=O)COC(F)(F)F, C6H8F3NO4

Harmonic vibrations (cm^-1): 24, 31, 46, 67, 87, 102, 136, 172, 226, 248, 278, 292, 335, 392, 431, 448, 493, 527, 596, 617, 630, 676, 716, 733, 828, 851, 871, 914, 935, 986, 1045, 1048, 1096, 1110, 1126, 1140, 1192, 1231, 1243, 1269, 1324, 1326, 1347, 1385, 1424, 1427, 1489, 1494, 1522, 1663, 1820, 1874, 3021, 3081, 3090, 3100, 3143, 3175, 3503, 3592
Zero-point energy: 412.6 kJ/mol
Entropy at 298.15 K (vibrations below 60 cm^-1 counted as 60): 500.0 J/(mol K)
Rotational constants (GHz): 1.155, 0.419, 0.359